## Conformers, calculated (gas phase, atoms numbered as in the SMILES, hydrogens last, machine-learned potential, ±0.1 kcal/mol)

### COC(=O)c1ccc(Cc2ccccc2)o1

conformer,shape,relative energy (kcal/mol)
1,C1-O2-C3-O4 0°; O2-C3-C5-C6 179°; C7-C8-C9-C10 1°; C8-C9-C10-C11 -92°,0.00
2,C1-O2-C3-O4 0°; O2-C3-C5-C6 -179°; C7-C8-C9-C10 -106°; C8-C9-C10-C11 -74°,0.55
3,C1-O2-C3-O4 0°; O2-C3-C5-C6 -179°; C7-C8-C9-C10 -112°; C8-C9-C10-C11 -91°,0.59
4,C1-O2-C3-O4 0°; O2-C3-C5-C6 1°; C7-C8-C9-C10 112°; C8-C9-C10-C11 115°,0.77

### COC(=O)c1ccc(N)o1

conformer,shape,relative energy (kcal/mol)
1,C1-O2-C3-O4 1°; O2-C3-C5-C6 -1°; C7-C8-N9-H16 -27°,0.00
2,C1-O2-C3-O4 0°; O2-C3-C5-C6 179°; C7-C8-N9-H16 -157°,0.11